**Computed interaction energies (gas phase, molecules kept rigid in the shapes that they have in contact, zero with the same shapes far apart, from a machine-learned potential, ±0.004 eV)**

[SiH3]C[C@@H]1CO1 and COC=O (methyl formate), O···C

distance (Å): interaction energy (eV)
2.73: -0.074
2.93: -0.182
3.13: -0.206
3.33: -0.193
3.53: -0.168
3.83: -0.128
4.13: -0.095
4.63: -0.059
5.13: -0.038
6.13: -0.017
7.13: -0.010
9.13: -0.004

COC (dimethyl ether) and CCCC (butane), O···C

3.08: -0.038
3.28: -0.090
3.48: -0.101
3.68: -0.094
3.88: -0.082
4.18: -0.061
4.48: -0.044
4.98: -0.026
5.48: -0.015
6.48: -0.006
7.48: -0.003
9.48: -0.001